**Enthalpies of homolysis (calculated, gas phase, 298.15 K, ±2 kJ/mol)**

CC(=O)OC#CCc1ccncc1:

bond: radicals formed | enthalpy of homolysis (kJ/mol)
C-H: CC(=O)OC#CCc1[c]cncc1 + [H] (hydrogen atom) | 472
C-O: CC([O])=O + [C]#CCc1ccncc1 | 462
C-C: [C]#COC(C)=O + [CH2]c1ccncc1 | 462
C-H: CC(=O)OC#CCc1c[c]ncc1 + [H] (hydrogen atom) | 449
C-H: [CH2]C(=O)OC#CCc1ccncc1 + [H] (hydrogen atom) | 411
C-C: [CH3] (methyl radical) + O=[C]OC#CCc1ccncc1 | 411
C-C: [CH2]C#COC(C)=O + [c]1ccncc1 | 385
C-H: CC(=O)OC#C[CH]c1ccncc1 + [H] (hydrogen atom) | 335
C-O: C[C]=O (acetyl radical) + [O]C#CCc1ccncc1 | 256

CC(=O)OCC#CC(F)F:

C-C: [C]#CCOC(C)=O + F[CH]F | 514
C-C: [CH2]OC(C)=O + [C]#CC(F)F | 511
C-F: CC(=O)OCC#C[CH]F + [F] (fluorine atom) | 443
C-O: C[C]=O (acetyl radical) + [O]CC#CC(F)F | 419
C-H: [CH2]C(=O)OCC#CC(F)F + [H] (hydrogen atom) | 413
C-C: [CH3] (methyl radical) + O=[C]OCC#CC(F)F | 399
C-H: CC(=O)OCC#C[C](F)F + [H] (hydrogen atom) | 394
C-H: CC(=O)O[CH]C#CC(F)F + [H] (hydrogen atom) | 365
C-O: CC([O])=O + [CH2]C#CC(F)F | 310

CC(=O)OCC#CCC#N:

C-C: [CH2]OC(C)=O + [C]#CCC#N | 511
C-C: [C]#CCOC(C)=O + [CH2]C#N | 479
C-C: [CH2]C#CCOC(C)=O + [C]#N | 441
C-O: C[C]=O (acetyl radical) + N#CCC#CC[O] | 419
C-H: [CH2]C(=O)OCC#CCC#N + [H] (hydrogen atom) | 413
C-C: [CH3] (methyl radical) + N#CCC#CCO[C]=O | 398
C-H: CC(=O)O[CH]C#CCC#N + [H] (hydrogen atom) | 367
C-H: CC(=O)OCC#C[CH]C#N + [H] (hydrogen atom) | 351
C-O: CC([O])=O + [CH2]C#CCC#N | 312

CC(=O)OCC#CCCl:

C-C: [CH2]OC(C)=O + [C]#CCCl | 510
C-C: [C]#CCOC(C)=O + [CH2]Cl | 505
C-O: C[C]=O (acetyl radical) + [O]CC#CCCl | 419
C-H: [CH2]C(=O)OCC#CCCl + [H] (hydrogen atom) | 413
C-C: [CH3] (methyl radical) + O=[C]OCC#CCCl | 397
C-H: CC(=O)OCC#C[CH]Cl + [H] (hydrogen atom) | 364
C-H: CC(=O)O[CH]C#CCCl + [H] (hydrogen atom) | 363
C-O: CC([O])=O + [CH2]C#CCCl | 310
C-Cl: [CH2]C#CCOC(C)=O + [Cl] (chlorine atom) | 293

CC(=O)OCC#COc1ccccc1:

C-C: [CH2]OC(C)=O + [C]#COc1ccccc1 | 482
C-H: CC(=O)OCC#COc1[c]cccc1 + [H] (hydrogen atom) | 481
C-H: CC(=O)OCC#COc1cc[c]cc1 + [H] (hydrogen atom) | 475
C-H: CC(=O)OCC#COc1c[c]ccc1 + [H] (hydrogen atom) | 473
C-O: C[C]=O (acetyl radical) + [O]CC#COc1ccccc1 | 424
C-H: [CH2]C(=O)OCC#COc1ccccc1 + [H] (hydrogen atom) | 412
C-C: [CH3] (methyl radical) + O=[C]OCC#COc1ccccc1 | 396
C-O: [C]#CCOC(C)=O + [O]c1ccccc1 (phenoxy radical) | 395
C-H: CC(=O)O[CH]C#COc1ccccc1 + [H] (hydrogen atom) | 373
C-O: CC([O])=O + [CH2]C#COc1ccccc1 | 318
C-O: CC(=O)OCC#C[O] + [c]1ccccc1 (phenyl radical) | 274

CC(C)(C)C#CCC(=O)O:

C-C: C[C](C)C (tert-butyl radical) + [C]#CCC(=O)O | 513
C-C: [C]#CC(C)(C)C + [CH2]C(=O)O | 494
O-H: CC(C)(C)C#CCC([O])=O + [H] (hydrogen atom) | 457
C-O: CC(C)(C)C#CC[C]=O + [OH] (hydroxyl radical) | 455
C-H: [CH2]C(C)(C)C#CCC(=O)O + [H] (hydrogen atom) | 432
C-H: CC(C)(C)C#C[CH]C(=O)O + [H] (hydrogen atom) | 353
C-C: [CH2]C#CC(C)(C)C + O=[C]O | 331
C-C: [CH3] (methyl radical) + C[C](C)C#CCC(=O)O | 322

CC(C)(C)C#CCO:

C-C: C[C](C)C (tert-butyl radical) + [C]#CCO | 510
C-C: [C]#CC(C)(C)C + [CH2]O | 498
O-H: CC(C)(C)C#CC[O] + [H] (hydrogen atom) | 443
C-H: [CH2]C(C)(C)C#CCO + [H] (hydrogen atom) | 432
C-H: CC(C)(C)C#C[CH]O + [H] (hydrogen atom) | 350
C-O: [CH2]C#CC(C)(C)C + [OH] (hydroxyl radical) | 337
C-C: [CH3] (methyl radical) + C[C](C)C#CCO | 321

CC(C)(C)C#CCS(C)(=O)=O:

C-C: [C]#CC(C)(C)C + [CH2]S(C)(=O)=O | 527
C-C: C[C](C)C (tert-butyl radical) + [C]#CCS(C)(=O)=O | 518
C-H: [CH2]S(=O)(=O)CC#CC(C)(C)C + [H] (hydrogen atom) | 440
C-H: [CH2]C(C)(C)C#CCS(C)(=O)=O + [H] (hydrogen atom) | 432
C-H: CC(C)(C)C#C[CH]S(C)(=O)=O + [H] (hydrogen atom) | 378
C-C: [CH3] (methyl radical) + C[C](C)C#CCS(C)(=O)=O | 321
C-S: CC(C)(C)C#CC[S](=O)=O + [CH3] (methyl radical) | 304
C-S: [CH2]C#CC(C)(C)C + C[S](=O)=O | 249